# Computed electron affinities of radicals (isolated molecules, 298.15 K, ±0.02 eV)

radical	anion	electron affinity (eV)
COC(=O)[CH]N(C)C(=O)CC#N	COC(=O)[CH-]N(C)C(=O)CC#N	2.469
COC(=O)CN(C)C(=O)[CH]C#N	COC(=O)CN(C)C(=O)[CH-]C#N	2.724